Vibrations of C=C[C@H](S/C=C/C)B(O)O, C6H11BO2S (computed, gas phase, harmonic)

Vibrational wavenumbers, cm⁻¹: 35, 37, 58, 82, 98, 166, 198, 204, 242, 285, 290, 378, 390, 432, 472, 549, 605, 648, 652, 765, 780, 827, 868, 925, 958, 971, 978, 1009, 1029, 1054, 1066, 1114, 1140, 1153, 1243, 1271, 1321, 1324, 1379, 1416, 1441, 1458, 1488, 1496, 1676, 1683, 3008, 3034, 3098, 3122, 3138, 3142, 3160, 3166, 3238, 3806, 3849
Zero-point energy: 105.0 kcal/mol
Entropy at 298.15 K (vibrations below 60 cm^-1 counted as 60): 465.8 J/(mol K)
Rotational constants (GHz): 1.982, 0.597, 0.482